Heats of reaction (computed, gas phase, 298.15 K, ±3 kJ/mol)

| reaction | reaction enthalpy (kJ/mol) | Gibbs energy of reaction (kJ/mol) |
| --- | --- | --- |
| CC(C)c1cccc(CCO)c1 + Cl (hydrogen chloride) -> CC(C)c1cccc(CCCl)c1 + O (water) | -22.2 | -26.0 |
| CC(C)c1cccc(CC(Cl)Cl)c1 + Cl (hydrogen chloride) -> CC(C)c1cccc(CCCl)c1 + ClCl (chlorine) | 114.4 | 109.7 |
| CC(C)c1cc(CCCl)ccc1[N+](=O)[O-] + O (water) -> CC(C)c1cccc(CCCl)c1 + O[N+](=O)[O-] (nitric acid) | 115.1 | 106.2 |
| CC(C)c1ccc(Cl)c(CCCl)c1 + Cl (hydrogen chloride) -> CC(C)c1cccc(CCCl)c1 + ClCl (chlorine) | 125.6 | 121.1 |
| C=Cc1cccc(C(C)C)c1 + Cl (hydrogen chloride) -> CC(C)c1cccc(CCCl)c1 | -54.8 | -10.7 |
| CC(C)c1ccc([N+](=O)[O-])c(CCCl)c1 + O (water) -> CC(C)c1cccc(CCCl)c1 + O[N+](=O)[O-] (nitric acid) | 121.7 | 112.7 |
| CCc1cccc(C(C)C)c1 + CCl (chloromethane) -> CC(C)c1cccc(CCCl)c1 + C (methane) | -20.8 | -15.1 |
| CC(C)c1cccc(CCCl)c1Cl + Cl (hydrogen chloride) -> CC(C)c1cccc(CCCl)c1 + ClCl (chlorine) | 122.9 | 117.3 |
| CC (ethane) + CCc1cccc(CCN(C)C)c1 -> CC(C)c1cccc(CCN(C)C)c1 + C (methane) | -16.1 | -10.6 |
| CC(C)c1ccc([N+](=O)[O-])c(CCN(C)C)c1 + O (water) -> CC(C)c1cccc(CCN(C)C)c1 + O[N+](=O)[O-] (nitric acid) | 126.3 | 116.0 |
| CC(C)c1cc(CCN(C)C)cc([N+](=O)[O-])c1 + O (water) -> CC(C)c1cccc(CCN(C)C)c1 + O[N+](=O)[O-] (nitric acid) | 132.7 | 125.0 |
| CC(C)c1cccc(C(Cl)CN(C)C)c1 + Cl (hydrogen chloride) -> CC(C)c1cccc(CCN(C)C)c1 + ClCl (chlorine) | 123.0 | 119.1 |
| CCc1cccc(C(C)C)c1 + CN(C)C (trimethylamine) -> CC(C)c1cccc(CCN(C)C)c1 + C (methane) | -15.8 | -8.4 |
| CC(C)c1cccc(CCN(C)C)c1Cl + Cl (hydrogen chloride) -> CC(C)c1cccc(CCN(C)C)c1 + ClCl (chlorine) | 124.2 | 118.7 |
| CC(CCl)c1cccc(CCN(C)C)c1 + Cl (hydrogen chloride) -> CC(C)c1cccc(CCN(C)C)c1 + ClCl (chlorine) | 121.5 | 117.6 |
| CC(C)c1cc(Cl)cc(CCN(C)C)c1 + Cl (hydrogen chloride) -> CC(C)c1cccc(CCN(C)C)c1 + ClCl (chlorine) | 125.4 | 123.0 |